Geometry and vibrations (computed, gas phase, Å, at the energy minimum)

**O=C(O)C/C=C/C(=O)Cc1ccncc1, C11H11NO3**

26
O=C(O)C/C=C/C(=O)Cc1ccncc1 C11H11NO3
C -1.664 1.298 2.516
H 1.059 -0.304 0.198
C 3.662 0.064 -0.475
C -2.774 0.367 0.226
C -0.916 -1.398 -1.344
H -1.994 -2.388 0.166
H -0.340 -0.390 2.435
C 1.223 -0.221 -0.869
C 2.465 0.494 -1.284
O -1.709 -1.746 -2.198
H 0.489 -0.640 -2.805
C -3.204 1.524 0.862
H -0.341 -1.989 0.654
H -1.238 1.688 3.432
H 2.356 1.570 -1.120
O 4.807 0.501 -1.029
C -1.721 -0.357 0.780
C -1.221 -1.622 0.127
H -4.020 2.101 0.446
H 5.522 0.210 -0.449
H 2.678 0.360 -2.343
H -3.251 0.037 -0.687
O 3.625 -0.567 0.548
C 0.339 -0.724 -1.735
N -2.670 2.000 1.991
C -1.160 0.130 1.956

Frequencies (harmonic, cm-1): 19, 28, 36, 52, 72, 100, 141, 160, 238, 271, 293, 332, 384, 425, 476, 511, 527, 549, 566, 639, 664, 676, 684, 749, 795, 820, 849, 890, 894, 909, 959, 969, 985, 1007, 1007, 1009, 1094, 1105, 1117, 1152, 1164, 1212, 1229, 1244, 1259, 1279, 1294, 1317, 1326, 1336, 1376, 1423, 1447, 1455, 1484, 1531, 1610, 1645, 1701, 1732, 1818, 3036, 3066, 3113, 3122, 3169, 3171, 3174, 3186, 3194, 3194, 3770
Zero-point energy: 127.6 kcal/mol
Entropy at 298.15 K (vibrations below 60 cm^-1 counted as 60): 503.4 J/(mol K)
Rotational constants (GHz): 0.868, 0.319, 0.261

**CCNc1cccc(F)c1, C8H10FN**

20
CCNc1cccc(F)c1 C8H10FN
C -0.974 -1.230 2.424
C -0.898 -2.468 1.787
H 1.088 2.593 -3.037
H -1.360 -1.175 3.432
H -1.213 -3.384 2.261
C -0.562 -0.071 1.791
H -0.294 0.756 -2.095
C -0.057 -0.114 0.482
C 0.914 2.537 -1.964
H -0.618 0.879 2.305
H 0.088 3.208 -1.724
C 0.018 -1.347 -0.171
C -0.399 -2.483 0.502
N 0.389 1.052 -0.119
H 1.419 0.459 -1.819
H -0.013 1.886 0.275
C 0.589 1.115 -1.552
H 1.806 2.890 -1.450
F -0.313 -3.658 -0.148
H 0.391 -1.443 -1.179

Frequencies (harmonic, cm-1): 69, 103, 135, 229, 240, 269, 312, 365, 449, 467, 500, 525, 614, 621, 694, 764, 776, 826, 853, 868, 934, 978, 996, 1018, 1087, 1094, 1165, 1172, 1182, 1208, 1286, 1305, 1320, 1364, 1390, 1423, 1474, 1503, 1508, 1517, 1537, 1552, 1644, 1669, 2986, 3042, 3059, 3117, 3135, 3177, 3199, 3225, 3228, 3602
Zero-point energy: 104.0 kcal/mol
Entropy at 298.15 K (vibrations below 60 cm^-1 counted as 60): 396.4 J/(mol K)
Rotational constants (GHz): 2.673, 0.761, 0.598